## Bond strengths (calculated, gas phase, 298.15 K, from a machine-learned potential, ±0.5 kcal/mol)

### N#CC1CCCN1

bond  radicals formed                      bond dissociation enthalpy (kcal/mol)
C-H   N#C[C]1CCCN1 + [H] (hydrogen atom)   80.8
C-H   N#CC1CC[CH]N1 + [H] (hydrogen atom)  92.0
N-H   N#CC1CCC[N]1 + [H] (hydrogen atom)   95.3
C-H   N#CC1C[CH]CN1 + [H] (hydrogen atom)  97.8
C-H   N#CC1[CH]CCN1 + [H] (hydrogen atom)  98.8
C-C   [C]#N + [CH]1CCCN1                   111.7

### CC(=O)c1c(C(=O)O)[nH]c(CCO)c1C=O

bond  radicals formed                                                bond dissociation enthalpy (kcal/mol)
C-C   [CH2]c1[nH]c(C(=O)O)c(C(C)=O)c1C=O + [CH2]O                    75.4
C-C   [CH3] (methyl radical) + O=[C]c1c(C(=O)O)[nH]c(CCO)c1C=O       86.4
C-H   CC(=O)c1c(C(=O)O)[nH]c(CCO)c1[C]=O + [H] (hydrogen atom)       87.6
C-H   CC(=O)c1c(C(=O)O)[nH]c([CH]CO)c1C=O + [H] (hydrogen atom)      88.4
C-H   [CH2]C(=O)c1c(C(=O)O)[nH]c(CCO)c1C=O + [H] (hydrogen atom)     95.4
C-H   CC(=O)c1c(C(=O)O)[nH]c(C[CH]O)c1C=O + [H] (hydrogen atom)      96.0
C-O   [CH2]Cc1[nH]c(C(=O)O)c(C(C)=O)c1C=O + [OH] (hydroxyl radical)  96.6
C-C   CC(=O)c1[c]c(CCO)[nH]c1C(=O)O + [CH]=O (formyl radical)        101.5
N-H   CC(=O)C1=C(C(=O)O)[N]C(CCO)=C1C=O + [H] (hydrogen atom)        103.2
C-C   C[C]=O (acetyl radical) + O=Cc1[c]c(C(=O)O)[nH]c1CCO           106.2
O-H   CC(=O)c1c(C(=O)O)[nH]c(CC[O])c1C=O + [H] (hydrogen atom)       107.1
C-O   CC(=O)c1c([C]=O)[nH]c(CCO)c1C=O + [OH] (hydroxyl radical)      111.0
O-H   CC(=O)c1c(C([O])=O)[nH]c(CCO)c1C=O + [H] (hydrogen atom)       113.4
C-C   CC(=O)c1c(C=O)[c][nH]c1C(=O)O + [CH2]CO                        114.3
C-C   CC(=O)c1[c][nH]c(CCO)c1C=O + O=[C]O                            114.4